Reaction enthalpies from bond strengths (computed, gas phase, 298.15 K, bond dissociation enthalpies in kJ/mol, from a machine-learned potential, ±2 kJ/mol)

OC1CCC(S)CC1O + methane (C) -> methanethiol (CS) + OC1CCCCC1O
Broken: S-C in OC1CCC(S)CC1O 312, C-H in methane (C) 438
Formed: S-C in methanethiol (CS) 311, C-H in OC1CCCCC1O 415
ΔH = 750 - 726 = 24 kJ/mol